## Conformers (calculated, gas phase, atoms numbered as in the SMILES, hydrogens last, ±0.1 kcal/mol)

### COC(=O)[C@@]12S[C@](N)(Cc3ccc[nH]3)O[C@@H]1SC[C@@H]2N

{"conformer": "1", "shape": "C1-O2-C3-O4 2°; O2-C3-C5-S6 78°; S6-C7-N8-H24 48°; S6-C7-C9-C10 -65°; C7-C9-C10-C11 112°", "delta_e_kcal_per_mol": 0.00}
{"conformer": "2", "shape": "C1-O2-C3-O4 3°; O2-C3-C5-S6 74°; S6-C7-N8-H24 67°; S6-C7-C9-C10 178°; C7-C9-C10-C11 -110°", "delta_e_kcal_per_mol": 0.97}
{"conformer": "3", "shape": "C1-O2-C3-O4 -1°; O2-C3-C5-S6 -146°; S6-C7-N8-H24 -55°; S6-C7-C9-C10 -52°; C7-C9-C10-C11 127°; hydrogen bond N14-H···O15 2.22 Å", "delta_e_kcal_per_mol": 1.24}
{"conformer": "4", "shape": "C1-O2-C3-O4 3°; O2-C3-C5-S6 70°; S6-C7-N8-H24 180°; S6-C7-C9-C10 174°; C7-C9-C10-C11 88°", "delta_e_kcal_per_mol": 1.40}
{"conformer": "5", "shape": "C1-O2-C3-O4 -1°; O2-C3-C5-S6 -66°; S6-C7-N8-H24 -63°; S6-C7-C9-C10 -167°; C7-C9-C10-C11 136°; hydrogen bond N14-H···N8 2.24 Å", "delta_e_kcal_per_mol": 1.92}

### COC(=O)[C@@]12S[C@](N)(Cc3ccc[nH]3)O[C@@H]1SC[C@H]2N

{"conformer": "1", "shape": "C1-O2-C3-O4 4°; O2-C3-C5-S6 82°; S6-C7-N8-H24 177°; S6-C7-C9-C10 -54°; C7-C9-C10-C11 124°; hydrogen bond N8-H···O4 2.28 Å; hydrogen bond N14-H···O15 2.23 Å", "delta_e_kcal_per_mol": 0.00}
{"conformer": "2", "shape": "C1-O2-C3-O4 -4°; O2-C3-C5-S6 35°; S6-C7-N8-H24 54°; S6-C7-C9-C10 -65°; C7-C9-C10-C11 112°", "delta_e_kcal_per_mol": 2.03}
{"conformer": "3", "shape": "C1-O2-C3-O4 2°; O2-C3-C5-S6 56°; S6-C7-N8-H24 -176°; S6-C7-C9-C10 -55°; C7-C9-C10-C11 125°; hydrogen bond N14-H···O15 2.22 Å", "delta_e_kcal_per_mol": 2.17}
{"conformer": "4", "shape": "C1-O2-C3-O4 -2°; O2-C3-C5-S6 64°; S6-C7-N8-H24 177°; S6-C7-C9-C10 174°; C7-C9-C10-C11 91°", "delta_e_kcal_per_mol": 2.26}
{"conformer": "5", "shape": "C1-O2-C3-O4 -4°; O2-C3-C5-S6 48°; S6-C7-N8-H24 -56°; S6-C7-C9-C10 -54°; C7-C9-C10-C11 126°; hydrogen bond N14-H···O15 2.21 Å", "delta_e_kcal_per_mol": 2.53}